Calculated positions (Å), relaxed molecules. Atoms in the order of the SMILES, hydrogens last

**N#Cc1ccc(CC#CCCl)cc1**

Triple bonds: N1#C2, C8#C9
Aromatic bonds: C3:C4, C3:C13, C4:C5, C5:C6, C6:C12, C12:C13

Angles: N1–C2–C3 179°, C2–C3–C4 120°, C2–C3–C13 120°, C4–C3–C13 121°, C3–C4–C5 119°, C4–C5–C6 121°, C5–C6–C7 120°, C5–C6–C12 120°, C7–C6–C12 120°, C6–C7–C8 112°, C7–C8–C9 178°, C8–C9–C10 179°, C9–C10–Cl11 112°, C6–C12–C13 120°, C3–C13–C12 120°

Positions:
N1 1.10 3.65 -3.84
C2 0.68 2.92 -3.04
C3 0.15 2.03 -2.04
C4 -0.04 2.49 -0.74
C5 -0.56 1.62 0.22
C6 -0.88 0.31 -0.11
C7 -1.42 -0.63 0.94
C8 -0.36 -1.43 1.56
C9 0.53 -2.07 2.05
C10 1.60 -2.86 2.65
Cl11 1.42 -4.60 2.29
C12 -0.68 -0.14 -1.42
C13 -0.16 0.71 -2.38
H14 0.20 3.51 -0.48
H15 -0.71 1.97 1.23
H16 -2.15 -1.31 0.49
H17 -1.95 -0.07 1.71
H18 2.57 -2.56 2.25
H19 1.60 -2.75 3.73
H20 -0.92 -1.16 -1.68
H21 -0.01 0.37 -3.39

**C=C[C@H]1CC[C@H]1O**

Double bond: C1=C2

Angles: C1–C2–C3 127°, C2–C3–C4 116°, C2–C3–C6 112°, C4–C3–C6 87°, C3–C4–C5 89°, C4–C5–C6 88°, C3–C6–C5 89°, C3–C6–O7 120°, C5–C6–O7 120°

Positions:
C1 -2.08 -0.55 -0.06
C2 -1.09 -0.64 0.82
C3 0.37 -0.71 0.52
C4 0.76 -0.74 -0.98
C5 0.91 0.80 -0.95
C6 1.04 0.70 0.58
O7 0.50 1.70 1.39
H8 -1.91 -0.55 -1.13
H9 -3.11 -0.47 0.26
H10 -1.34 -0.62 1.88
H11 0.84 -1.46 1.16
H12 1.73 -1.23 -1.11
H13 0.05 -1.17 -1.67
H14 -0.03 1.28 -1.22
H15 1.72 1.26 -1.51
H16 2.09 0.61 0.87
H17 -0.43 1.79 1.16